Bonds broken and formed (calculated, isolated molecules, 298.15 K, bond dissociation enthalpies in kJ/mol, from a machine-learned potential, ±2 kJ/mol)

C[Si](C)(C)COCC(N)=O + F (hydrogen fluoride) -> C[Si](C)(C)COCF + NC=O (formamide): ΔH 47.3 kJ/mol
  broken: C-C in C[Si](C)(C)COCC(N)=O 355.3, F-H in F (hydrogen fluoride) 570.3
  formed: C-F in C[Si](C)(C)COCF 485.7, C-H in NC=O (formamide) 392.6

C[Si](C)(C)COCCCl + [H][H] (hydrogen) -> CCOC[Si](C)(C)C + Cl (hydrogen chloride): ΔH -69.3 kJ/mol
  broken: C-Cl in C[Si](C)(C)COCCCl 355.2, H-H in [H][H] (hydrogen) 435.4
  formed: C-H in CCOC[Si](C)(C)C 428.8, Cl-H in Cl (hydrogen chloride) 431.1